**Computed geometry and vibrations (isolated molecules, Å, at the energy minimum)**

COc1ccc(C(=O)O[C@]23CCC[C@H]2CCC3)s1, C14H18O3S:

36
COc1ccc(C(=O)O[C@]23CCC[C@H]2CCC3)s1 C14H18O3S
C 0.62 -5.91 2.72
O -0.09 -4.69 2.59
C 0.49 -3.78 1.80
C 1.67 -3.84 1.09
C 1.90 -2.64 0.38
C 0.92 -1.71 0.55
C 0.89 -0.37 -0.05
O 1.75 0.04 -0.80
O -0.20 0.30 0.34
C -0.42 1.65 -0.15
C -1.83 2.00 0.31
C -2.72 1.61 -0.86
C -1.91 2.13 -2.05
C -0.46 1.75 -1.71
C 0.59 2.81 -2.07
C 0.69 3.67 -0.81
C 0.65 2.64 0.32
S -0.33 -2.27 1.61
H 0.03 -6.53 3.38
H 0.72 -6.39 1.75
H 1.60 -5.74 3.15
H 2.32 -4.70 1.08
H 2.76 -2.45 -0.25
H -1.89 3.08 0.47
H -2.06 1.50 1.25
H -2.82 0.53 -0.92
H -3.72 2.04 -0.80
H -2.00 3.22 -2.10
H -2.23 1.73 -3.01
H -0.22 0.78 -2.15
H 1.55 2.32 -2.26
H 0.31 3.38 -2.96
H -0.16 4.34 -0.74
H 1.59 4.28 -0.79
H 1.61 2.14 0.39
H 0.40 3.06 1.29

Vibrational wavenumbers, cm⁻¹: 27, 44, 56, 79, 103, 131, 137, 160, 188, 217, 225, 269, 300, 321, 324, 356, 384, 408, 431, 469, 511, 537, 555, 588, 588, 591, 654, 737, 754, 759, 761, 794, 829, 833, 855, 882, 895, 907, 927, 938, 956, 973, 987, 1009, 1028, 1039, 1062, 1072, 1085, 1118, 1127, 1175, 1178, 1183, 1213, 1214, 1223, 1241, 1251, 1257, 1269, 1286, 1295, 1320, 1322, 1336, 1340, 1346, 1357, 1365, 1368, 1385, 1465, 1481, 1488, 1493, 1498, 1502, 1508, 1514, 1515, 1527, 1597, 1757, 3026, 3032, 3035, 3042, 3048, 3057, 3066, 3091, 3101, 3104, 3104, 3107, 3112, 3116, 3126, 3171, 3224, 3243
Zero-point energy: 790 kJ/mol
Entropy at 298.15 K (vibrations below 60 cm^-1 counted as 60): 540.9 J/(mol K)
Rotational constants (GHz): 1.011, 0.186, 0.171

CC(C)(C)[C@@H](O)CC(=O)CC=O, C9H16O3:

28
CC(C)(C)[C@@H](O)CC(=O)CC=O C9H16O3
C 1.81 0.59 -1.23
C 0.48 1.29 -0.99
C -0.44 1.07 -2.19
C 0.74 2.79 -0.83
C -0.16 0.78 0.30
O -1.37 1.50 0.51
C -0.45 -0.71 0.31
C -1.01 -1.19 1.63
O -1.31 -0.44 2.53
C -1.19 -2.69 1.79
C 0.12 -3.41 2.01
O 1.20 -2.89 1.96
H 2.47 0.69 -0.36
H 1.69 -0.47 -1.44
H 2.32 1.03 -2.08
H -0.57 0.01 -2.41
H -0.01 1.54 -3.08
H -1.42 1.51 -2.01
H 1.40 2.98 0.02
H -0.19 3.33 -0.67
H 1.23 3.18 -1.73
H 0.54 0.99 1.12
H -1.66 1.28 1.40
H 0.44 -1.30 0.11
H -1.18 -0.96 -0.46
H -1.84 -2.88 2.65
H -1.66 -3.12 0.91
H 0.02 -4.49 2.22

Vibrational wavenumbers, cm⁻¹: 26, 45, 70, 93, 110, 154, 164, 218, 245, 250, 272, 294, 299, 342, 358, 382, 443, 464, 489, 532, 550, 593, 707, 731, 780, 857, 897, 935, 942, 953, 955, 964, 1003, 1034, 1038, 1085, 1127, 1146, 1206, 1233, 1237, 1262, 1286, 1320, 1328, 1361, 1398, 1401, 1402, 1418, 1424, 1431, 1449, 1454, 1486, 1493, 1498, 1511, 1516, 1530, 1762, 1782, 2949, 2995, 3027, 3030, 3033, 3037, 3041, 3095, 3098, 3100, 3102, 3104, 3110, 3126, 3136, 3796
Zero-point energy: 631 kJ/mol
Entropy at 298.15 K (vibrations below 60 cm^-1 counted as 60): 490.8 J/(mol K)
Rotational constants (GHz): 1.575, 0.516, 0.449

CC(=O)Oc1cnccc1C(C)=O, C9H9NO3:

22
CC(=O)Oc1cnccc1C(C)=O C9H9NO3
C 0.94 -3.20 0.70
C 0.28 -1.86 0.77
O -0.90 -1.64 0.75
O 1.22 -0.87 0.82
C 0.79 0.43 0.72
C 1.20 1.31 1.72
N 0.91 2.61 1.71
C 0.18 3.06 0.70
C -0.30 2.26 -0.32
C 0.02 0.90 -0.34
C -0.42 0.01 -1.46
C -1.84 0.12 -1.91
O 0.36 -0.78 -1.96
H 1.34 -3.32 -0.31
H 0.20 -3.97 0.89
H 1.76 -3.25 1.40
H 1.79 0.93 2.54
H -0.05 4.12 0.72
H -0.89 2.69 -1.11
H -2.49 -0.14 -1.07
H -2.02 -0.55 -2.74
H -2.08 1.14 -2.21

Vibrational wavenumbers, cm⁻¹: 55, 67, 83, 111, 114, 115, 144, 202, 257, 298, 343, 389, 430, 470, 527, 582, 589, 606, 619, 699, 726, 767, 835, 855, 922, 949, 976, 989, 1030, 1040, 1070, 1088, 1103, 1209, 1231, 1248, 1271, 1298, 1317, 1396, 1408, 1442, 1469, 1480, 1483, 1486, 1523, 1599, 1645, 1760, 1818, 3050, 3064, 3125, 3145, 3167, 3184, 3187, 3187, 3206
Zero-point energy: 439 kJ/mol
Entropy at 298.15 K (vibrations below 60 cm^-1 counted as 60): 464.2 J/(mol K)
Rotational constants (GHz): 1.204, 0.754, 0.532

C/N=N\CB(O)O, C2H7BN2O2:

14
C/N=N\CB(O)O C2H7BN2O2
C 2.08 1.09 -0.60
N 1.89 0.22 0.57
N 0.76 -0.27 0.78
C -0.36 0.01 -0.14
B -1.63 -0.79 0.37
O -1.54 -1.57 1.47
O -2.79 -0.69 -0.32
H 1.89 0.53 -1.52
H 3.11 1.43 -0.59
H 1.41 1.94 -0.57
H -0.10 -0.27 -1.17
H -0.57 1.09 -0.17
H -0.65 -1.51 1.83
H -3.49 -1.21 0.08

Vibrational wavenumbers, cm⁻¹: 32, 89, 154, 162, 290, 392, 412, 474, 496, 598, 628, 732, 833, 835, 919, 995, 1025, 1030, 1090, 1151, 1174, 1250, 1399, 1408, 1411, 1469, 1478, 1505, 1607, 3021, 3034, 3068, 3109, 3168, 3750, 3856
Zero-point energy: 287 kJ/mol
Entropy at 298.15 K (vibrations below 60 cm^-1 counted as 60): 367.8 J/(mol K)
Rotational constants (GHz): 6.637, 1.338, 1.129

N#Cc1ccc(COC(=N)CCCl)cc1, C11H11ClN2O:

26
N#Cc1ccc(COC(=N)CCCl)cc1 C11H11ClN2O
N -5.22 -1.09 -1.60
C -4.19 -0.61 -1.39
C -2.92 -0.01 -1.12
C -2.67 0.56 0.14
C -1.43 1.14 0.39
C -0.44 1.15 -0.59
C 0.90 1.76 -0.28
O 1.60 0.96 0.69
C 2.18 -0.17 0.22
N 2.25 -0.41 -1.02
C 2.69 -1.00 1.36
C 1.59 -1.35 2.35
Cl 0.29 -2.27 1.56
C -0.70 0.58 -1.83
C -1.93 0.01 -2.10
H -3.44 0.54 0.89
H -1.24 1.58 1.36
H 0.78 2.72 0.21
H 1.50 1.86 -1.17
H 2.71 -1.30 -1.18
H 3.46 -0.43 1.89
H 3.15 -1.91 0.97
H 1.14 -0.46 2.76
H 1.98 -1.97 3.15
H 0.08 0.57 -2.58
H -2.13 -0.44 -3.07

Vibrational wavenumbers, cm⁻¹: 10, 24, 36, 59, 102, 110, 140, 190, 211, 257, 313, 357, 386, 405, 420, 444, 511, 549, 562, 618, 655, 668, 699, 704, 759, 823, 838, 849, 853, 869, 929, 958, 975, 988, 1018, 1042, 1049, 1061, 1110, 1130, 1181, 1198, 1219, 1236, 1242, 1284, 1322, 1323, 1352, 1367, 1382, 1429, 1445, 1470, 1489, 1499, 1549, 1616, 1662, 1717, 2281, 3050, 3085, 3103, 3119, 3145, 3170, 3183, 3200, 3210, 3214, 3533
Zero-point energy: 532 kJ/mol
Entropy at 298.15 K (vibrations below 60 cm^-1 counted as 60): 502.1 J/(mol K)
Rotational constants (GHz): 0.870, 0.336, 0.284

C#C[C@@H]1C[C@@H]1/C=C/[SiH3], C7H10Si:

18
C#C[C@@H]1C[C@@H]1/C=C/[SiH3] C7H10Si
C 1.31 -1.82 -2.24
C 0.57 -0.87 -2.18
C -0.30 0.26 -2.09
C 0.24 1.59 -1.63
C -0.68 0.82 -0.72
C -0.14 0.20 0.50
C -0.80 0.09 1.66
Si -0.05 -0.70 3.15
H 1.96 -2.66 -2.31
H -1.09 0.29 -2.83
H 1.28 1.61 -1.36
H -0.14 2.48 -2.11
H -1.70 1.18 -0.64
H 0.87 -0.19 0.41
H -1.82 0.48 1.70
H 1.33 -1.12 2.81
H -0.00 0.24 4.29
H -0.83 -1.88 3.58

Vibrational wavenumbers, cm⁻¹: 60, 92, 115, 153, 179, 204, 331, 345, 369, 514, 559, 619, 648, 664, 672, 771, 790, 827, 844, 890, 946, 954, 957, 978, 999, 1014, 1071, 1124, 1125, 1162, 1216, 1262, 1337, 1378, 1398, 1491, 1665, 2176, 2240, 2246, 2252, 3118, 3138, 3150, 3170, 3180, 3247, 3465
Zero-point energy: 365 kJ/mol
Entropy at 298.15 K (vibrations below 60 cm^-1 counted as 60): 403.5 J/(mol K)
Rotational constants (GHz): 3.000, 0.820, 0.684